## Reaction enthalpies from bond strengths (calculated, isolated molecules, 298.15 K, bond dissociation enthalpies in kcal/mol, ±0.5 kcal/mol)

CCN1CC1N(C)C + hydrogen, [H][H] → dimethylamine, CNC + CCN1CC1
Broken: N-C in CCN1CC1N(C)C 87.9, H-H in hydrogen, [H][H] 104.1
Formed: N-H in dimethylamine, CNC 93.8, C-H in CCN1CC1 104.5
ΔH = 192.0 - 198.3 = -6.3 kcal/mol

CSCC(=O)CCN + water, O → methanol, CO + NCCC(=O)CS
Broken: C-S in CSCC(=O)CCN 75.3, O-H in water, O 118.6
Formed: C-O in methanol, CO 91.8, S-H in NCCC(=O)CS 87.7
ΔH = 193.9 - 179.5 = 14.4 kcal/mol

O=CC=CC(O)CCl + chlorine, ClCl → O=C(Cl)C=CC(O)CCl + hydrogen chloride, Cl
Broken: C-H in O=CC=CC(O)CCl 90.4, Cl-Cl in chlorine, ClCl 57.8
Formed: C-Cl in O=C(Cl)C=CC(O)CCl 83.9, H-Cl in hydrogen chloride, Cl 103.0
ΔH = 148.2 - 186.9 = -38.7 kcal/mol

Fc1nc(Br)cs1 + chloromethane, CCl → bromomethane, CBr + Fc1nc(Cl)cs1
Broken: Br-C in Fc1nc(Br)cs1 81.7, C-Cl in chloromethane, CCl 83.6
Formed: Br-C in bromomethane, CBr 70.2, C-Cl in Fc1nc(Cl)cs1 96.7
ΔH = 165.3 - 166.9 = -1.6 kcal/mol

NCC(N)CS + hydrogen peroxide, OO → NC(CO)CS + hydroxylamine, NO
Broken: C-N in NCC(N)CS 86.8, O-O in hydrogen peroxide, OO 50.1
Formed: C-O in NC(CO)CS 96.2, N-O in hydroxylamine, NO 63.6
ΔH = 136.9 - 159.8 = -22.9 kcal/mol